Proton affinities (calculated, gas phase, 298.15 K, ±0.6 kcal/mol)

O=C1NC([N+](=O)[O-])C1c1ccc([N+](=O)[O-])cc1

| ion formed | atom | proton affinity (kcal/mol) |
| --- | --- | --- |
| O=[N+]([O-])c1ccc(C2C(=[OH+])NC2[N+](=O)[O-])cc1 | O | 188.9 |

CC(=O)N1CCC(C(N)=O)CC1=O

| ion formed | atom | proton affinity (kcal/mol) |
| --- | --- | --- |
| CC(=O)N1CCC(C(N)=O)CC1=[OH+] | O | 219.6 |
| CC(=[OH+])N1CCC(C(N)=O)CC1=O | O | 219.6 |
| CC(=O)N1CCC(C(N)=[OH+])CC1=O | O | 211.1 |

C=C(C)C1C=CC=CC1=O

| ion formed | atom | proton affinity (kcal/mol) |
| --- | --- | --- |
| C=C(C)C1C=CC=CC1=[OH+] | O | 213.9 |